## Computed bond strengths (isolated molecules, 298.15 K, ±2 kJ/mol)

### NC(=O)c1cccc(CCC(F)(F)F)c1

{"bond": "C-N", "radicals_formed": "amino radical ([NH2]) + O=[C]c1cccc(CCC(F)(F)F)c1", "bond_dissociation_enthalpy_kj_per_mol": 411.4}
{"bond": "C-C", "radicals_formed": "N[C]=O + FC(F)(F)CCc1c[c]ccc1", "bond_dissociation_enthalpy_kj_per_mol": 420.6}
{"bond": "C-C", "radicals_formed": "NC(=O)c1c[c]ccc1 + [CH2]CC(F)(F)F", "bond_dissociation_enthalpy_kj_per_mol": 434.0}
{"bond": "C-C", "radicals_formed": "[CH2]c1cccc(C(N)=O)c1 + [CH2]C(F)(F)F", "bond_dissociation_enthalpy_kj_per_mol": 339.3}
{"bond": "C-C", "radicals_formed": "[CH2]Cc1cccc(C(N)=O)c1 + F[C](F)F", "bond_dissociation_enthalpy_kj_per_mol": 426.2}
{"bond": "C-F", "radicals_formed": "NC(=O)c1cccc(CC[C](F)F)c1 + fluorine atom ([F])", "bond_dissociation_enthalpy_kj_per_mol": 533.8}
{"bond": "N-H", "radicals_formed": "[NH]C(=O)c1cccc(CCC(F)(F)F)c1 + hydrogen atom ([H])", "bond_dissociation_enthalpy_kj_per_mol": 462.9}
{"bond": "C-H", "radicals_formed": "NC(=O)c1[c]ccc(CCC(F)(F)F)c1 + hydrogen atom ([H])", "bond_dissociation_enthalpy_kj_per_mol": 465.4}
{"bond": "C-H", "radicals_formed": "NC(=O)c1c[c]cc(CCC(F)(F)F)c1 + hydrogen atom ([H])", "bond_dissociation_enthalpy_kj_per_mol": 472.6}
{"bond": "C-H", "radicals_formed": "NC(=O)c1cc[c]c(CCC(F)(F)F)c1 + hydrogen atom ([H])", "bond_dissociation_enthalpy_kj_per_mol": 472.7}
{"bond": "C-H", "radicals_formed": "NC(=O)c1cccc([CH]CC(F)(F)F)c1 + hydrogen atom ([H])", "bond_dissociation_enthalpy_kj_per_mol": 372.0}
{"bond": "C-H", "radicals_formed": "NC(=O)c1cccc(C[CH]C(F)(F)F)c1 + hydrogen atom ([H])", "bond_dissociation_enthalpy_kj_per_mol": 429.1}
{"bond": "C-H", "radicals_formed": "NC(=O)c1[c]c(CCC(F)(F)F)ccc1 + hydrogen atom ([H])", "bond_dissociation_enthalpy_kj_per_mol": 464.9}

### CC(=O)OCC(C)(C)C(=O)O

{"bond": "C-C", "radicals_formed": "methyl radical ([CH3]) + CC(C)(CO[C]=O)C(=O)O", "bond_dissociation_enthalpy_kj_per_mol": 396.5}
{"bond": "C-O", "radicals_formed": "acetyl radical (C[C]=O) + CC(C)(C[O])C(=O)O", "bond_dissociation_enthalpy_kj_per_mol": 415.2}
{"bond": "C-O", "radicals_formed": "CC([O])=O + [CH2]C(C)(C)C(=O)O", "bond_dissociation_enthalpy_kj_per_mol": 374.2}
{"bond": "C-C", "radicals_formed": "[CH2]OC(C)=O + C[C](C)C(=O)O", "bond_dissociation_enthalpy_kj_per_mol": 330.5}
{"bond": "C-C", "radicals_formed": "C[C](COC(C)=O)C(=O)O + methyl radical ([CH3])", "bond_dissociation_enthalpy_kj_per_mol": 342.4}
{"bond": "C-C", "radicals_formed": "C[C](C)COC(C)=O + O=[C]O", "bond_dissociation_enthalpy_kj_per_mol": 374.2}
{"bond": "C-O", "radicals_formed": "CC(=O)OCC(C)(C)[C]=O + hydroxyl radical ([OH])", "bond_dissociation_enthalpy_kj_per_mol": 453.5}
{"bond": "C-H", "radicals_formed": "[CH2]C(=O)OCC(C)(C)C(=O)O + hydrogen atom ([H])", "bond_dissociation_enthalpy_kj_per_mol": 412.8}
{"bond": "C-H", "radicals_formed": "CC(=O)O[CH]C(C)(C)C(=O)O + hydrogen atom ([H])", "bond_dissociation_enthalpy_kj_per_mol": 412.8}
{"bond": "C-H", "radicals_formed": "[CH2]C(C)(COC(C)=O)C(=O)O + hydrogen atom ([H])", "bond_dissociation_enthalpy_kj_per_mol": 429.1}
{"bond": "O-H", "radicals_formed": "CC(=O)OCC(C)(C)C([O])=O + hydrogen atom ([H])", "bond_dissociation_enthalpy_kj_per_mol": 455.9}

### CC(C)CNS(=O)(=O)c1ccccc1

{"bond": "C-C", "radicals_formed": "methyl radical ([CH3]) + C[CH]CNS(=O)(=O)c1ccccc1", "bond_dissociation_enthalpy_kj_per_mol": 372.4}
{"bond": "C-C", "radicals_formed": "isopropyl radical (C[CH]C) + [CH2]NS(=O)(=O)c1ccccc1", "bond_dissociation_enthalpy_kj_per_mol": 351.7}
{"bond": "C-N", "radicals_formed": "[CH2]C(C)C + [NH]S(=O)(=O)c1ccccc1", "bond_dissociation_enthalpy_kj_per_mol": 377.7}
{"bond": "N-S", "radicals_formed": "CC(C)C[NH] + O=[S](=O)c1ccccc1", "bond_dissociation_enthalpy_kj_per_mol": 310.7}
{"bond": "C-S", "radicals_formed": "CC(C)CN[S](=O)=O + phenyl radical ([c]1ccccc1)", "bond_dissociation_enthalpy_kj_per_mol": 353.3}
{"bond": "C-H", "radicals_formed": "[CH2]C(C)CNS(=O)(=O)c1ccccc1 + hydrogen atom ([H])", "bond_dissociation_enthalpy_kj_per_mol": 424.6}
{"bond": "C-H", "radicals_formed": "C[C](C)CNS(=O)(=O)c1ccccc1 + hydrogen atom ([H])", "bond_dissociation_enthalpy_kj_per_mol": 408.8}
{"bond": "C-H", "radicals_formed": "CC(C)[CH]NS(=O)(=O)c1ccccc1 + hydrogen atom ([H])", "bond_dissociation_enthalpy_kj_per_mol": 396.5}
{"bond": "N-H", "radicals_formed": "CC(C)C[N]S(=O)(=O)c1ccccc1 + hydrogen atom ([H])", "bond_dissociation_enthalpy_kj_per_mol": 419.8}
{"bond": "C-H", "radicals_formed": "CC(C)CNS(=O)(=O)c1[c]cccc1 + hydrogen atom ([H])", "bond_dissociation_enthalpy_kj_per_mol": 477.7}
{"bond": "C-H", "radicals_formed": "CC(C)CNS(=O)(=O)c1c[c]ccc1 + hydrogen atom ([H])", "bond_dissociation_enthalpy_kj_per_mol": 472.6}
{"bond": "C-H", "radicals_formed": "CC(C)CNS(=O)(=O)c1cc[c]cc1 + hydrogen atom ([H])", "bond_dissociation_enthalpy_kj_per_mol": 472.9}